## Conformers (calculated, isolated molecules, atoms numbered as in the SMILES, hydrogens last, machine-learned potential, ±0.4 kJ/mol)

### C/N=C(/Cc1ccco1)C(C)=O

conformer	shape	ΔE (kJ/mol)
1	N2-C3-C4-C5 -129°; C3-C4-C5-C6 -107°; N2-C3-C10-C11 80°	0.0
2	N2-C3-C4-C5 124°; C3-C4-C5-C6 -91°; N2-C3-C10-C11 -82°	2.5
3	N2-C3-C4-C5 -125°; C3-C4-C5-C6 21°; N2-C3-C10-C11 -136°	3.5
4	N2-C3-C4-C5 117°; C3-C4-C5-C6 -101°; N2-C3-C10-C11 128°	5.6
5	N2-C3-C4-C5 119°; C3-C4-C5-C6 -93°; N2-C3-C10-C11 128°	5.9

### C/N=C(\Cc1ccco1)C(C)=O

conformer	shape	ΔE (kJ/mol)
1	N2-C3-C4-C5 -96°; C3-C4-C5-C6 -95°; N2-C3-C10-C11 5°	0.0
2	N2-C3-C4-C5 95°; C3-C4-C5-C6 99°; N2-C3-C10-C11 -8°	0.1
3	N2-C3-C4-C5 -78°; C3-C4-C5-C6 123°; N2-C3-C10-C11 6°	4.0

### C/N=C(/Cc1ccco1)C(F)F

conformer	shape	ΔE (kJ/mol)
1	N2-C3-C4-C5 -115°; C3-C4-C5-C6 23°; N2-C3-C10-F11 -62°	0.0
2	N2-C3-C4-C5 114°; C3-C4-C5-C6 113°; N2-C3-C10-F11 161°	0.3
3	N2-C3-C4-C5 113°; C3-C4-C5-C6 -100°; N2-C3-C10-F11 -56°	0.9
4	N2-C3-C4-C5 -113°; C3-C4-C5-C6 73°; N2-C3-C10-F11 85°	4.4

### C/N=C(\Cc1ccco1)C(F)F

conformer	shape	ΔE (kJ/mol)
1	N2-C3-C4-C5 -71°; C3-C4-C5-C6 -11°; N2-C3-C10-F11 -120°	0.0
2	N2-C3-C4-C5 -76°; C3-C4-C5-C6 -21°; N2-C3-C10-F11 -122°	1.5
3	N2-C3-C4-C5 -63°; C3-C4-C5-C6 128°; N2-C3-C10-F11 -120°	2.9
4	N2-C3-C4-C5 -94°; C3-C4-C5-C6 82°; N2-C3-C10-F11 -121°	9.8